Conformers (calculated, isolated molecules, atoms numbered as in the SMILES, hydrogens last, from a machine-learned potential, ±0.4 kJ/mol)

C=C/C=N/CC(C)C

| conformer | shape | relative energy (kJ/mol) |
| --- | --- | --- |
| 1 | C1-C2-C3-N4 180°; C3-N4-C5-C6 -122°; N4-C5-C6-C7 -174° | 0.00 |
| 2 | C1-C2-C3-N4 -180°; C3-N4-C5-C6 -121°; N4-C5-C6-C7 -60° | 1.55 |
| 3 | C1-C2-C3-N4 180°; C3-N4-C5-C6 123°; N4-C5-C6-C7 63° | 1.99 |
| 4 | C1-C2-C3-N4 -4°; C3-N4-C5-C6 122°; N4-C5-C6-C7 -63° | 13.28 |

C=C/C=N\CC(C)C

| conformer | shape | relative energy (kJ/mol) |
| --- | --- | --- |
| 1 | C1-C2-C3-N4 -180°; C3-N4-C5-C6 175°; N4-C5-C6-C7 174° | 0.00 |
| 2 | C1-C2-C3-N4 -179°; C3-N4-C5-C6 -112°; N4-C5-C6-C7 67° | 0.36 |
| 3 | C1-C2-C3-N4 180°; C3-N4-C5-C6 179°; N4-C5-C6-C7 62° | 1.20 |
| 4 | C1-C2-C3-N4 -179°; C3-N4-C5-C6 -90°; N4-C5-C6-C7 -59° | 1.90 |
| 5 | C1-C2-C3-N4 -180°; C3-N4-C5-C6 -111°; N4-C5-C6-C7 -59° | 2.85 |

C=C/C=N/CC1CC1

| conformer | shape | relative energy (kJ/mol) |
| --- | --- | --- |
| 1 | C1-C2-C3-N4 180°; C3-N4-C5-C6 116°; N4-C5-C6-C7 -155° | 0.00 |
| 2 | C1-C2-C3-N4 -180°; C3-N4-C5-C6 -118°; N4-C5-C6-C7 -82° | 1.46 |
| 3 | C1-C2-C3-N4 180°; C3-N4-C5-C6 -126°; N4-C5-C6-C7 36° | 1.59 |
| 4 | C1-C2-C3-N4 0°; C3-N4-C5-C6 -117°; N4-C5-C6-C7 154° | 11.43 |

C=C/C=N\CC1CC1

| conformer | shape | relative energy (kJ/mol) |
| --- | --- | --- |
| 1 | C1-C2-C3-N4 -180°; C3-N4-C5-C6 -180°; N4-C5-C6-C7 -36° | 0.00 |
| 2 | C1-C2-C3-N4 179°; C3-N4-C5-C6 -108°; N4-C5-C6-C7 87° | 1.12 |
| 3 | C1-C2-C3-N4 -178°; C3-N4-C5-C6 -114°; N4-C5-C6-C7 87° | 1.20 |
| 4 | C1-C2-C3-N4 179°; C3-N4-C5-C6 90°; N4-C5-C6-C7 147° | 2.00 |
| 5 | C1-C2-C3-N4 179°; C3-N4-C5-C6 179°; N4-C5-C6-C7 -155° | 2.39 |

C=C/C=N/CCC#N

| conformer | shape | relative energy (kJ/mol) |
| --- | --- | --- |
| 1 | C1-C2-C3-N4 -180°; C3-N4-C5-C6 -113°; N4-C5-C6-C7 67° | 0.00 |
| 2 | C1-C2-C3-N4 180°; C3-N4-C5-C6 -180°; N4-C5-C6-C7 -180° | 6.98 |
| 3 | C1-C2-C3-N4 5°; C3-N4-C5-C6 -112°; N4-C5-C6-C7 68° | 11.40 |

C=C/C=N\CCC#N

| conformer | shape | relative energy (kJ/mol) |
| --- | --- | --- |
| 1 | C1-C2-C3-N4 -180°; C3-N4-C5-C6 180°; N4-C5-C6-C7 -180° | 0.00 |
| 2 | C1-C2-C3-N4 -177°; C3-N4-C5-C6 -105°; N4-C5-C6-C7 70° | 1.02 |
| 3 | C1-C2-C3-N4 179°; C3-N4-C5-C6 -98°; N4-C5-C6-C7 -176° | 3.73 |
| 4 | C1-C2-C3-N4 179°; C3-N4-C5-C6 -96°; N4-C5-C6-C7 -60° | 10.10 |